Reaction enthalpies from bond strengths (calculated, isolated molecules, 298.15 K, bond dissociation enthalpies in kJ/mol, ±2 kJ/mol)

COC(=O)CC(=O)Cl + CCl → CCC(=O)OC + O=C(Cl)Cl; broken C-C in COC(=O)CC(=O)Cl 332.8, C-Cl in CCl 349.7; formed C-C in CCC(=O)OC 362.2, C-Cl in O=C(Cl)Cl 320.1; ΔH 682.5 - 682.3 = 0.2 kJ/mol